**Calculated reaction energies (gas phase, 298.15 K, ±0.7 kcal/mol)**

reaction	type	heat of reaction (kcal/mol)	ΔG (kcal/mol)
CC(CCF)OP(=O)(O)O + C (methane) -> CC(C)OP(=O)(O)O + CCF	exchange of groups with methane	3.3	0.2
CC(CCF)OP(=O)(O)O + O (water) -> CC(O)CCF + O=P(O)(O)O (phosphoric acid)	hydrolysis of the phosphate	4.3	2.6
NC(C=O)C(=O)OCCl + C#N (hydrogen cyanide) -> N#CC(O)C(N)C(=O)OCCl	addition of hydrogen cyanide to the carbonyl group	-15.4	-3.7
NC(C=O)C(=O)OCCl + C (methane) -> CC=O (acetaldehyde) + NCC(=O)OCCl	exchange of groups with methane	2.9	0.1
CC(=O)CC(=O)CC(=O)Br + CN (methylamine) -> CN=C(C)CC(=O)CC(=O)Br + O (water)	imine formation with methylamine	-1.4	-0.2
CC(=O)CC(=O)CC(=O)Br + C#N (hydrogen cyanide) -> CC(=O)CC(O)(C#N)CC(=O)Br	addition of hydrogen cyanide to the carbonyl group	-12.5	-0.7
O=CN(CBr)CCc1ccccc1 + OO (hydrogen peroxide) -> O=C(O)N(CBr)CCc1ccccc1 + O (water)	oxidation of the C(=O)-H group with hydrogen peroxide	-82.4	-81.0
O=CN(CBr)CCc1ccccc1 + N (ammonia) -> NCN(C=O)CCc1ccccc1 + Br (hydrogen bromide)	exchange of bromine for amino	3.3	3.7
Sc1cccc(S)c1 + O[N+](=O)[O-] (nitric acid) -> O=[N+]([O-])c1cc(S)cc(S)c1 + O (water)	nitration of the aromatic ring with nitric acid	-29.2	-27.6
Sc1cccc(S)c1 + ClCl (chlorine) -> Sc1cccc(S)c1Cl + Cl (hydrogen chloride)	chlorination of the aromatic ring	-28.7	-27.8
C=CCNC(=O)CC(F)(F)F + Br (hydrogen bromide) -> CC(Br)CNC(=O)CC(F)(F)F	addition of hydrogen bromide to the C=C bond	-21.2	-9.9
C=CCNC(=O)CC(F)(F)F + C=CC=C (1,3-butadiene) -> O=C(CC(F)(F)F)NCC1CC=CCC1	Diels-Alder reaction with 1,3-butadiene	-40.9	-25.7